Computed torsional energies (isolated molecules, the rest relaxed at each angle, atoms numbered as in the SMILES, hydrogens last, ±0.4 kJ/mol)

FC/C=C/c1ccccc1:

{"f1_c2_c3_c4_angle_degrees": 0, "relative_energy_kj_per_mol": 1.0}
{"f1_c2_c3_c4_angle_degrees": 60, "relative_energy_kj_per_mol": 10.0}
{"f1_c2_c3_c4_angle_degrees": 120, "relative_energy_kj_per_mol": 0.0}
{"f1_c2_c3_c4_angle_degrees": 180, "relative_energy_kj_per_mol": 9.3}
{"f1_c2_c3_c4_angle_degrees": 240, "relative_energy_kj_per_mol": 0.0}
{"f1_c2_c3_c4_angle_degrees": 300, "relative_energy_kj_per_mol": 10.0}

C=C=CC(=O)OC:

{"c2_c3_c4_o5_angle_degrees": 0, "relative_energy_kj_per_mol": 0.7}
{"c2_c3_c4_o5_angle_degrees": 60, "relative_energy_kj_per_mol": 15.7}
{"c2_c3_c4_o5_angle_degrees": 120, "relative_energy_kj_per_mol": 14.2}
{"c2_c3_c4_o5_angle_degrees": 180, "relative_energy_kj_per_mol": 0.0}
{"c2_c3_c4_o5_angle_degrees": 240, "relative_energy_kj_per_mol": 14.2}
{"c2_c3_c4_o5_angle_degrees": 300, "relative_energy_kj_per_mol": 15.7}

CC(=O)NC1=CCCC1:

{"c2_n4_c5_c6_angle_degrees": 0, "relative_energy_kj_per_mol": 0.0}
{"c2_n4_c5_c6_angle_degrees": 60, "relative_energy_kj_per_mol": 14.1}
{"c2_n4_c5_c6_angle_degrees": 120, "relative_energy_kj_per_mol": 10.5}
{"c2_n4_c5_c6_angle_degrees": 180, "relative_energy_kj_per_mol": 4.8}
{"c2_n4_c5_c6_angle_degrees": 240, "relative_energy_kj_per_mol": 10.5}
{"c2_n4_c5_c6_angle_degrees": 300, "relative_energy_kj_per_mol": 14.1}

CN(C)C1C=CNC=C1:

{"c1_n2_c4_c5_angle_degrees": 0, "relative_energy_kj_per_mol": 37.3}
{"c1_n2_c4_c5_angle_degrees": 60, "relative_energy_kj_per_mol": 0.3}
{"c1_n2_c4_c5_angle_degrees": 120, "relative_energy_kj_per_mol": 21.8}
{"c1_n2_c4_c5_angle_degrees": 180, "relative_energy_kj_per_mol": 8.8}
{"c1_n2_c4_c5_angle_degrees": 240, "relative_energy_kj_per_mol": 21.8}
{"c1_n2_c4_c5_angle_degrees": 300, "relative_energy_kj_per_mol": 0.3}

CC[C@@H](O)Br:

{"c1_c2_c3_o4_angle_degrees": 0, "relative_energy_kj_per_mol": 21.2}
{"c1_c2_c3_o4_angle_degrees": 60, "relative_energy_kj_per_mol": 0.3}
{"c1_c2_c3_o4_angle_degrees": 120, "relative_energy_kj_per_mol": 15.2}
{"c1_c2_c3_o4_angle_degrees": 180, "relative_energy_kj_per_mol": 0.0}
{"c1_c2_c3_o4_angle_degrees": 240, "relative_energy_kj_per_mol": 21.6}
{"c1_c2_c3_o4_angle_degrees": 300, "relative_energy_kj_per_mol": 0.6}